# Electron affinities of radicals, calculated (isolated molecules, 298.15 K, machine-learned potential, ±0.02 eV)

radical	anion	electron affinity (eV)
CC(=O)OC1CO[C](C(C)=O)C1	CC(=O)OC1CO[C-](C(C)=O)C1	1.250
CC(=O)OC1CO[C](C#N)C1	CC(=O)OC1CO[C-](C#N)C1	1.251
CC(=O)OC1CO[C](C(=O)O)C1	CC(=O)OC1CO[C-](C(=O)O)C1	1.418
[CH2]C(=O)OC1COC(C(C)C)C1	[CH2-]C(=O)OC1COC(C(C)C)C1	1.933
[CH2]C(=O)C1CC(OC(C)=O)CO1	[CH2-]C(=O)C1CC(OC(C)=O)CO1	2.133
[CH2]C(=O)OC1COC(C(C)=O)C1	[CH2-]C(=O)OC1COC(C(C)=O)C1	2.187
[CH2]C(=O)OC1COC(C#N)C1	[CH2-]C(=O)OC1COC(C#N)C1	2.282
[CH2]C(=O)OC1COC(C(=O)O)C1	[CH2-]C(=O)OC1COC(C(=O)O)C1	2.303